## Bond dissociation enthalpies (calculated, isolated molecules, 298.15 K, ±0.5 kcal/mol)

### CCCN=CCC(C)C

bond	radicals formed	bond dissociation enthalpy (kcal/mol)
C-C	[CH3] (methyl radical) + [CH2]CN=CCC(C)C	90.1
C-C	[CH2]C (ethyl radical) + [CH2]N=CCC(C)C	78.2
C-N	[CH2]CC + CC(C)CC=[N]	75.0
C-C	[CH]=NCCC + [CH2]C(C)C	90.0
C-C	[CH2]C=NCCC + C[CH]C (isopropyl radical)	76.7
C-C	C[CH]CC=NCCC + [CH3] (methyl radical)	88.6
C-H	[CH2]CCN=CCC(C)C + [H] (hydrogen atom)	101.5
C-H	C[CH]CN=CCC(C)C + [H] (hydrogen atom)	99.4
C-H	CC[CH]N=CCC(C)C + [H] (hydrogen atom)	86.4
C-H	CCCN=[C]CC(C)C + [H] (hydrogen atom)	96.5
C-H	CCCN=C[CH]C(C)C + [H] (hydrogen atom)	87.9
C-H	CCCN=CC[C](C)C + [H] (hydrogen atom)	96.9
C-H	[CH2]C(C)CC=NCCC + [H] (hydrogen atom)	101.7

### COCCC(=O)OC(C)=O

bond	radicals formed	bond dissociation enthalpy (kcal/mol)
C-O	[CH3] (methyl radical) + CC(=O)OC(=O)CC[O]	85.0
C-O	C[O] (methoxy radical) + [CH2]CC(=O)OC(C)=O	86.4
C-C	[CH2]OC + [CH2]C(=O)OC(C)=O	82.8
C-C	[CH2]COC + CC(=O)O[C]=O	90.9
C-O	COCC[C]=O + CC([O])=O	90.3
C-O	COCCC([O])=O + C[C]=O (acetyl radical)	90.3
C-C	COCCC(=O)O[C]=O + [CH3] (methyl radical)	91.4
C-H	[CH2]OCCC(=O)OC(C)=O + [H] (hydrogen atom)	96.9
C-H	CO[CH]CC(=O)OC(C)=O + [H] (hydrogen atom)	95.8
C-H	COC[CH]C(=O)OC(C)=O + [H] (hydrogen atom)	94.9
C-H	[CH2]C(=O)OC(=O)CCOC + [H] (hydrogen atom)	97.9

### NC(=O)C1CC(C(F)(F)F)C(=O)O1

bond	radicals formed	bond dissociation enthalpy (kcal/mol)
C-N	[NH2] (amino radical) + O=[C]C1CC(C(F)(F)F)C(=O)O1	103.7
C-C	N[C]=O + O=C1O[CH]CC1C(F)(F)F	86.5
C-C	NC(=O)C1C[CH]C(=O)O1 + F[C](F)F	90.4
C-F	NC(=O)C1CC([C](F)F)C(=O)O1 + [F] (fluorine atom)	126.5
N-H	[NH]C(=O)C1CC(C(F)(F)F)C(=O)O1 + [H] (hydrogen atom)	115.3
C-H	NC(=O)[C]1CC(C(F)(F)F)C(=O)O1 + [H] (hydrogen atom)	91.2
C-H	NC(=O)C1[CH]C(C(F)(F)F)C(=O)O1 + [H] (hydrogen atom)	100.0
C-H	NC(=O)C1C[C](C(F)(F)F)C(=O)O1 + [H] (hydrogen atom)	97.0